## Computed electron affinities of radicals (gas phase, 298.15 K, ±0.02 eV)

radical	anion	electron affinity (eV)
C=C(C)C([O])=CC(=O)C[N+](=O)[O-]	C=C(C)C([O-])=CC(=O)C[N+](=O)[O-]	3.569
C=C(C)C([O])=CC(C)=O	C=C(C)C([O-])=CC(C)=O	2.849
[CH2]C(=O)C=C(O)C(=C)C	C=C(C)C(O)=CC([CH2-])=O	2.390
C=C(C)[CH]C(=O)C=C(O)C#CC	C=C(C)[CH-]C(=O)C=C(O)C#CC	2.287
C=C(C)CC(=O)C=C([O])C#CC	C=C(C)CC(=O)C=C([O-])C#CC	3.078
C=C(C)CC(=O)C=C([O])CCO	C=C(C)CC(=O)C=C([O-])CCO	3.230
C=C(C)CC(=O)C=C([O])Oc1ccccc1	C=C(C)CC(=O)C=C([O-])Oc1ccccc1	3.155
C=C(C)[CH]C(=O)C=CO	C=C(C)[CH-]C(=O)C=CO	2.203
C=C(C)CC(=O)C=C[O]	C=C(C)CC(=O)C=C[O-]	2.967
C=CC([O])=CC(=O)CCC	C=CC([O-])=CC(=O)CCC	2.989
C=CC(O)=CC(=O)[CH]CC	C=CC(O)=CC(=O)[CH-]CC	2.264
C=CC([O])=CC(=O)CCCO	C=CC([O-])=CC(=O)CCCO	3.334
C=CC(O)=CC(=O)[CH]CCO	C=CC(O)=CC(=O)[CH-]CCO	2.653